Computed enthalpies of isomers (gas phase, 298.15 K)

C15H15N3O2S (±4 kJ/mol):

isomer                                              relative enthalpy (kJ/mol)
CO/N=C(\O)c1csc(C#Cc2cccnc2C(C)C)n1                 278
N#C[C@@H]1SCC[C@@H]2Cc3ccc(C(N)=O)cc3[C@@]21/C=N/O  58
NS(=O)(=O)c1ccccc1CCc1ccc2[nH]ncc2c1                0

C6H7Cl2FO4S (±1 kJ/mol):

isomer                                      relative enthalpy (kJ/mol)
COC(=O)[C@@]1(F)[C@@H](S(C)(=O)=O)C1(Cl)Cl  2
COC(=O)[C@@]1(F)[C@H](S(C)(=O)=O)C1(Cl)Cl   0

C11H21NS (±1 kJ/mol):

isomer                          relative enthalpy (kJ/mol)
CC(C)(C)[C@@]12CCNC[C@H]1CCS2   46
CC(C)(C)[C@@]12CCNC[C@@H]1CCS2  0